Tautomers (computed, gas phase, 298.15 K, machine-learned potential, ±0.017 eV)

tautomer A: tautomer B | ΔH (A to B) (eV) | ΔG (A to B) (eV) | B at equilibrium (%)
- CC(=O)CCCN: CC(O)=CCCN | 0.324 | 0.346 | <1
- CC(=O)CCCN: C=C(O)CCCN | 0.448 | 0.482 | <1
- CC(=O)CCCS(C)=O: CC(O)=CCCS(C)=O | 0.283 | 0.331 | <1
- CC(=O)CCCS(C)=O: C=C(O)CCCS(C)=O | 0.467 | 0.522 | <1
- CC(=O)CCF: CC(O)=CCF | 0.418 | 0.454 | <1
- CC(=O)CCF: C=C(O)CCF | 0.504 | 0.560 | <1
- CC(=O)CCO: C=C(O)CCO | 0.549 | 0.582 | <1
- CC(=O)CCO: CC(O)=CCO | 0.440 | 0.469 | <1
- CC(=O)CCOC(C)=O: CC(=O)OCC=C(C)O | 0.237 | 0.310 | <1
- CC(=O)CCOC(C)=O: C=C(O)OCCC(C)=O | 1.096 | 1.172 | <1
- CC(=O)CCOC(C)=O: C=C(O)CCOC(=C)O | 1.645 | 1.717 | <1
- CC(=O)CCOC(C)=O: C=C(O)CCOC(C)=O | 0.470 | 0.551 | <1
- CC(=O)CCS: C=C(O)CCS | 0.526 | 0.544 | <1
- CC(=O)CCS: CC(O)=CCS | 0.427 | 0.451 | <1
- CC(=O)CC[SiH3]: CC(O)=CC[SiH3] | 0.417 | 0.453 | <1
- CC(=O)CC[SiH3]: C=C(O)CC[SiH3] | 0.521 | 0.572 | <1
- CC(=O)NCCCC#N: CC(O)=NCCCC#N | 0.527 | 0.527 | <1
- CC(=O)NCCCC#N: C=C(O)NCCCC#N | 1.129 | 1.119 | <1
- CC(=O)NCCCO: CC(O)=NCCCO | 0.524 | 0.555 | <1
- CC(=O)NCCCO: C=C(O)NCCCO | 1.127 | 1.189 | <1
- CC(=O)NCCCl: C=C(O)NCCCl | 1.089 | 1.126 | <1
- CC(=O)NCCCl: CC(O)=NCCCl | 0.577 | 0.595 | <1
- CC(=O)NCCON=O: C=C(O)NCCON=O | 1.100 | 1.132 | <1
- CC(=O)NCCON=O: CC(O)=NCCON=O | 0.578 | 0.612 | <1
- CC(=O)OCCC(N)=O: CC(=O)OCC=C(N)O | 0.700 | 0.728 | <1
- CC(=O)OCCC(N)=O: CC(=O)OCCC(=N)O | 0.500 | 0.493 | <1
- CC(=O)OCCC(N)=O: C=C(O)OCC=C(N)O | 2.146 | 2.164 | <1
- CC(=O)OCCC(N)=O: C=C(O)OCCC(=N)O | 1.631 | 1.640 | <1